Enthalpies of isomers (computed, isolated molecules, 298.15 K)

C9H12O3 (±2 kJ/mol)

| isomer | relative enthalpy (kJ/mol) |
| --- | --- |
| CC(C)OC(=O)Cc1ccco1 | 0.0 |
| C=CCC(=O)OC(=O)CC(=C)C | 47.8 |
| O=C(CCCO)Cc1ccco1 | 59.6 |
| C=CCC(=O)OC(=O)CC1CC1 | 84.4 |
| CC#CCC(=O)OC(=O)CCC | 84.9 |
| C#CCCC(=O)OC(=O)CCC | 96.2 |
| COCCC(=O)Cc1ccco1 | 104.8 |
| C#CCCC(=O)/C=C(\O)COC | 210.9 |

C5H6F3NO2 (±0.9 kJ/mol)

| isomer | relative enthalpy (kJ/mol) |
| --- | --- |
| N[C@H]1C[C@H](C(F)(F)F)OC1=O | 0.0 |
| N[C@H]1C[C@@H](C(F)(F)F)OC1=O | 1.5 |

C9H18P2 (±0.9 kJ/mol)

| isomer | relative enthalpy (kJ/mol) |
| --- | --- |
| CP(C)/C=C/[C@H]1C[C@@H]1P(C)C | 0.0 |
| CP(C)/C=C\[C@H]1C[C@@H]1P(C)C | 3.8 |
| CP(C)/C=C/[C@H]1C[C@H]1P(C)C | 4.5 |
| CP(C)/C=C\[C@H]1C[C@H]1P(C)C | 7.1 |

C9H11ClN2 (±2 kJ/mol)

| isomer | relative enthalpy (kJ/mol) |
| --- | --- |
| N=C(CN)Cc1ccc(Cl)cc1 | 0.0 |
| N=C(CCN)c1ccc(Cl)cc1 | 1.4 |

C10H12F3NO3S (±1.2 kJ/mol)

| isomer | relative enthalpy (kJ/mol) |
| --- | --- |
| C=C[C@H]1[C@H]([N+](=O)[O-])OS[C@@H](F)C[C@]1(C=C)C(F)F | 0.0 |
| C=C[C@H]1[C@H]([N+](=O)[O-])OS[C@@H](F)C[C@@]1(C=C)C(F)F | 4.7 |
| C=C[C@H]1[C@H]([N+](=O)[O-])OS[C@H](F)C[C@]1(C=C)C(F)F | 6.6 |
| C=C[C@H]1[C@H]([N+](=O)[O-])OS[C@H](F)C[C@@]1(C=C)C(F)F | 15.0 |

C3H7BO2S (±0.7 kJ/mol)

| isomer | relative enthalpy (kJ/mol) |
| --- | --- |
| OB(O)[C@H]1C[C@H]1S | 0.0 |
| OB(O)[C@H]1C[C@@H]1S | 4.2 |

C9H18N2O (±0.9 kJ/mol)

| isomer | relative enthalpy (kJ/mol) |
| --- | --- |
| CC(=O)NC/C=N/CC(C)(C)C | 0.0 |
| CC(=O)NC/C=N\CC(C)(C)C | 26.9 |

C10H12BN7O4 (±4 kJ/mol)

| isomer | relative enthalpy (kJ/mol) |
| --- | --- |
| CC(=O)Nc1cc(CNc2cnnc(OB(O)O)c2)nnn1 | 0.0 |
| Nc1cnncc1NC(=O)N[C@H]1Cc2onnc2[C@H]1B(O)O | 152.9 |